**Bond dissociation enthalpy by substituent (computed, isolated molecules, 298.15 K, ±0.6 kcal/mol)**

substituent: molecule; product; bond dissociation enthalpy (kcal/mol)
chloro: CC(CCl)OC(=O)COC(F)(F)F; C[C](CCl)OC(=O)COC(F)(F)F + [H]; 97.6
trimethylsilyl: CC(C[Si](C)(C)C)OC(=O)COC(F)(F)F; C[C](C[Si](C)(C)C)OC(=O)COC(F)(F)F + [H]; 97.7
mercapto: CC(CS)OC(=O)COC(F)(F)F; C[C](CS)OC(=O)COC(F)(F)F + [H]; 98.2
2-hydroxyethyl: CC(CCCO)OC(=O)COC(F)(F)F; C[C](CCCO)OC(=O)COC(F)(F)F + [H]; 98.7
H: CC(C)OC(=O)COC(F)(F)F; C[C](C)OC(=O)COC(F)(F)F + [H]; 99.6
methoxy: COCC(C)OC(=O)COC(F)(F)F; COC[C](C)OC(=O)COC(F)(F)F + [H]; 100.1